**Computed electron affinities of radicals (gas phase, 298.15 K, from a machine-learned potential, ±0.5 kcal/mol)**

radical: anion | electron affinity (kcal/mol)
[CH2]S(=O)CCOC: [CH2-]S(=O)CCOC | 41.3
COC[CH]S(C)=O: COC[CH-]S(C)=O | 45.6
CC(C)(C)CC(C)(C)[S]: CC(C)(C)CC(C)(C)[S-] | 50.2
[O]CCC(=O)C=CCO: O=C(C=CCO)CC[O-] | 57.0
[O]CC=CC(=O)CCO: O=C(C=CC[O-])CCO | 58.1
COc1cncc([S])c1: COc1cncc([S-])c1 | 59.9
O=C([CH]CO)C=CCO: O=C(C=CCO)[CH-]CO | 63.1
[O]S(=O)(=O)OCCl: O=S(=O)([O-])OCCl | 119.2